Isomers, calculated (isolated molecules, 298.15 K, machine-learned potential, ±0.3 kcal/mol):

C10H11NO:

{"isomer": "N/C=C\\C(=O)Cc1ccccc1", "relative_enthalpy_kcal_per_mol": 0.0}
{"isomer": "N/C=C/C(=O)Cc1ccccc1", "relative_enthalpy_kcal_per_mol": 4.9}

C13H17FN4O2:

{"isomer": "O=[N+]([O-])c1cncc(/C=C/[C@H]2CNCCCC[C@@H]2F)n1", "relative_enthalpy_kcal_per_mol": 0.0}
{"isomer": "O=[N+]([O-])c1cncc(/C=C\\[C@H]2CNCCCC[C@@H]2F)n1", "relative_enthalpy_kcal_per_mol": 0.0}
{"isomer": "O=[N+]([O-])c1cncc(/C=C/[C@H]2CNCCCC[C@H]2F)n1", "relative_enthalpy_kcal_per_mol": 0.5}
{"isomer": "O=[N+]([O-])c1cncc(/C=C\\[C@H]2CNCCCC[C@H]2F)n1", "relative_enthalpy_kcal_per_mol": 2.3}